Calculated electron affinities of radicals (isolated molecules, 298.15 K, machine-learned potential, ±2 kJ/mol)

| radical | anion | electron affinity (kJ/mol) |
| --- | --- | --- |
| [CH2]S(=O)(=O)c1ccc(C#N)cc1 | [CH2-]S(=O)(=O)c1ccc(C#N)cc1 | 273.9 |